Acidities (computed, isolated molecules, 298.15 K, ±0.5 kcal/mol)

**C=CCC(=O)C=CC(O)C(=C)C**

ion formed: atom; deprotonation enthalpy (kcal/mol)
C=C[CH-]C(=O)C=CC(O)C(=C)C: C; 337.0
C=CCC(=O)C=CC([O-])C(=C)C: O; 357.6

**CSc1ncc(O)cn1**

CSc1ncc([O-])cn1: O; 335.3

**CN(C)C=CCC(N)=O**

CN(C)C=CCC([NH-])=O: N; 361.8
CN(C)C=C[CH-]C(N)=O: C; 365.9

**CCc1cccnc1OC(C)=O**

[CH2-]C(=O)Oc1ncccc1CC: C; 361.8